Bond dissociation enthalpies, computed (gas phase, 298.15 K, from a machine-learned potential, ±0.02 eV)

Sc1cccc(Cl)n1:

bond,radicals formed,bond dissociation enthalpy (eV)
C-H,Sc1cc[c]c(Cl)n1 + [H] (hydrogen atom),5.007
C-H,Sc1[c]ccc(Cl)n1 + [H] (hydrogen atom),4.971
C-H,Sc1c[c]cc(Cl)n1 + [H] (hydrogen atom),4.887
C-Cl,Sc1ccc[c]n1 + [Cl] (chlorine atom),4.039
S-H,[S]c1cccc(Cl)n1 + [H] (hydrogen atom),3.746
C-S,[SH] (sulfanyl radical) + Clc1ccc[c]n1,3.715

Sc1cccc(S)n1:

bond,radicals formed,bond dissociation enthalpy (eV)
C-H,Sc1[c]ccc(S)n1 + [H] (hydrogen atom),4.967
C-H,Sc1c[c]cc(S)n1 + [H] (hydrogen atom),4.875
S-H,[S]c1cccc(S)n1 + [H] (hydrogen atom),3.715
C-S,[SH] (sulfanyl radical) + Sc1ccc[c]n1,3.702

c1cc(C2CC2)nc(C2CC2)c1:

bond,radicals formed,bond dissociation enthalpy (eV)
C-H,[c]1ccc(C2CC2)nc1C1CC1 + [H] (hydrogen atom),4.921
C-C,[c]1cccc(C2CC2)n1 + [CH]1CC1,4.877
C-H,[c]1cc(C2CC2)nc(C2CC2)c1 + [H] (hydrogen atom),4.847
C-H,[CH]1CC1c1cccc(C2CC2)n1 + [H] (hydrogen atom),4.793
C-H,c1cc([C]2CC2)nc(C2CC2)c1 + [H] (hydrogen atom),4.394

c1ccc(-c2cccc(C3CC3)n2)cc1:

bond,radicals formed,bond dissociation enthalpy (eV)
C-C,[c]1ccccc1 (phenyl radical) + [c]1cccc(C2CC2)n1,5.020
C-H,[c]1ccc(-c2ccccc2)nc1C1CC1 + [H] (hydrogen atom),4.916
C-H,[c]1ccccc1-c1cccc(C2CC2)n1 + [H] (hydrogen atom),4.907
C-H,[c]1ccc(-c2cccc(C3CC3)n2)cc1 + [H] (hydrogen atom),4.893
C-H,[c]1cccc(-c2cccc(C3CC3)n2)c1 + [H] (hydrogen atom),4.876
C-H,[c]1ccc(C2CC2)nc1-c1ccccc1 + [H] (hydrogen atom),4.862
C-H,[c]1cc(-c2ccccc2)nc(C2CC2)c1 + [H] (hydrogen atom),4.851
C-C,[c]1cccc(-c2ccccc2)n1 + [CH]1CC1,4.796
C-H,[CH]1CC1c1cccc(-c2ccccc2)n1 + [H] (hydrogen atom),4.777
C-H,c1ccc(-c2cccc([C]3CC3)n2)cc1 + [H] (hydrogen atom),4.396